Calculated reaction enthalpies from bond strengths (isolated molecules, 298.15 K, bond dissociation enthalpies in kJ/mol, ±1.8 kJ/mol)

CN(C=O)CN + methane (C) → acetaldehyde (CC=O) + CNCN: ΔH 84.0 kJ/mol
  broken: C-N in CN(C=O)CN 390.7, C-H in methane (C) 438.0
  formed: C-C in acetaldehyde (CC=O) 353.0, N-H in CNCN 391.7